Heats of reaction, calculated (isolated molecules, 298.15 K, from a machine-learned potential, ±4 kJ/mol)

reaction,type,reaction enthalpy (kJ/mol),Gibbs energy of reaction (kJ/mol),log10 K
N#Cc1ccc2nc(C(N)=O)[nH]c2c1 + O[N+](=O)[O-] (nitric acid) = N#Cc1ccc2nc(C(N)=O)[nH]c2c1[N+](=O)[O-] + O (water),nitration of the aromatic ring with nitric acid,-102.8,-95.9,16.8